Bond lengths and angles of CC(C)(C)/C=C\c1cccc([N+](=O)[O-])c1 (calculated, gas phase, atoms numbered as in the SMILES, hydrogens last)

bond: length (Å)
- C1-C2: 1.533
- C2-C3: 1.528
- C2-C4: 1.532
- C2-C5: 1.512
- C5=C6: 1.337
- C6-C7: 1.483
- C7:C8: 1.397
- C8:C9: 1.391
- C9:C10: 1.388
- C10:C11: 1.386
- C11-N12: 1.470
- N12=O13: 1.222
- N12-O14: 1.222
- C11:C15: 1.385
- C15:C7: 1.394

angle: value (degrees)
- C1-C2-C3: 109.6
- C1-C2-C4: 108.8
- C1-C2-C5: 108.6
- C3-C2-C4: 108.3
- C3-C2-C5: 114.4
- C4-C2-C5: 107.1
- C2-C5-C6: 131.4
- C5-C6-C7: 128.1
- C6-C7-C8: 120.8
- C6-C7-C15: 120.4
- C8-C7-C15: 118.8
- C7-C8-C9: 121.1
- C8-C9-C10: 120.3
- C9-C10-C11: 117.9